Conformers, calculated (gas phase, atoms numbered as in the SMILES, hydrogens last, ±0.4 kJ/mol)

O/N=C/[C@H]1CCC[C@@H](O)[C@H]1C(F)F:

| conformer | shape | energy above the lowest (kJ/mol) |
| --- | --- | --- |
| 1 | H14-O1-N2-C3 178°; N2-C3-C4-C5 -100°; C7-C8-O9-H24 86°; C8-C10-C11-F12 -180°; C3 on C4 axial; O9 on C8 axial; C11 on C10 equatorial; hydrogen bond O9-H···N2 1.88 Å | 0.00 |
| 2 | H14-O1-N2-C3 -179°; N2-C3-C4-C5 118°; C7-C8-O9-H24 -71°; C8-C10-C11-F12 -172°; C3 on C4 axial; O9 on C8 axial; C11 on C10 equatorial | 4.49 |
| 3 | H14-O1-N2-C3 -180°; N2-C3-C4-C5 13°; C7-C8-O9-H24 -57°; C8-C10-C11-F12 178°; C3 on C4 axial; O9 on C8 axial; C11 on C10 equatorial | 8.27 |
| 4 | H14-O1-N2-C3 -180°; N2-C3-C4-C5 120°; C7-C8-O9-H24 -55°; C8-C10-C11-F12 -164°; C3 on C4 equatorial; O9 on C8 equatorial; C11 on C10 axial | 12.28 |
| 5 | H14-O1-N2-C3 178°; N2-C3-C4-C5 3°; C7-C8-O9-H24 -52°; C8-C10-C11-F12 74°; C3 on C4 equatorial; O9 on C8 equatorial; C11 on C10 axial | 15.48 |

COC(=O)[C@H]1C[C@H](O)CO1:

| conformer | shape | energy above the lowest (kJ/mol) |
| --- | --- | --- |
| 1 | C1-O2-C3-O4 1°; O2-C3-C5-C6 84°; C6-C7-O8-H18 -69° | 0.00 |
| 2 | C1-O2-C3-O4 1°; O2-C3-C5-C6 -86°; C6-C7-O8-H18 -71° | 2.06 |
| 3 | C1-O2-C3-O4 1°; O2-C3-C5-C6 96°; C6-C7-O8-H18 -165° | 4.96 |
| 4 | C1-O2-C3-O4 1°; O2-C3-C5-C6 -79°; C6-C7-O8-H18 -168° | 6.03 |
| 5 | C1-O2-C3-O4 1°; O2-C3-C5-C6 98°; C6-C7-O8-H18 66° | 7.08 |

COC(=O)[C@H]1C[C@@H](O)CO1:

| conformer | shape | energy above the lowest (kJ/mol) |
| --- | --- | --- |
| 1 | C1-O2-C3-O4 1°; O2-C3-C5-C6 109°; C6-C7-O8-H18 53°; hydrogen bond O8-H···O4 1.95 Å | 0.00 |
| 2 | C1-O2-C3-O4 0°; O2-C3-C5-C6 -77°; C6-C7-O8-H18 55° | 6.04 |
| 3 | C1-O2-C3-O4 -3°; O2-C3-C5-C6 -127°; C6-C7-O8-H18 -59° | 10.94 |
| 4 | C1-O2-C3-O4 3°; O2-C3-C5-C6 66°; C6-C7-O8-H18 142° | 12.97 |
| 5 | C1-O2-C3-O4 0°; O2-C3-C5-C6 -85°; C6-C7-O8-H18 -171° | 18.90 |

NCc1cccc(/C=C/CC(N)=O)c1:

| conformer | shape | energy above the lowest (kJ/mol) |
| --- | --- | --- |
| 1 | H15-N1-C2-C3 -175°; N1-C2-C3-C4 -149°; C6-C7-C8-C9 168°; C8-C9-C10-C11 -110°; C9-C10-C11-N12 27° | 0.00 |
| 2 | H15-N1-C2-C3 -177°; N1-C2-C3-C4 -143°; C6-C7-C8-C9 -173°; C8-C9-C10-C11 -109°; C9-C10-C11-N12 27° | 0.15 |
| 3 | H15-N1-C2-C3 175°; N1-C2-C3-C4 146°; C6-C7-C8-C9 -171°; C8-C9-C10-C11 -110°; C9-C10-C11-N12 26° | 0.16 |
| 4 | H15-N1-C2-C3 -66°; N1-C2-C3-C4 -41°; C6-C7-C8-C9 -11°; C8-C9-C10-C11 -112°; C9-C10-C11-N12 28° | 1.05 |
| 5 | H15-N1-C2-C3 -58°; N1-C2-C3-C4 83°; C6-C7-C8-C9 -165°; C8-C9-C10-C11 124°; C9-C10-C11-N12 -106° | 5.25 |